Bonds broken and formed (computed, isolated molecules, 298.15 K, bond dissociation enthalpies in kJ/mol, from a machine-learned potential, ±2 kJ/mol):

O=Cc1nc(F)c[nH]1 + N -> NC(=O)c1nc(F)c[nH]1 + [H][H]
Broken: C-H in O=Cc1nc(F)c[nH]1 395.2, N-H in N 448.6
Formed: C-N in NC(=O)c1nc(F)c[nH]1 443.5, H-H in [H][H] 435.4
ΔH = 843.8 - 878.9 = -35.1 kJ/mol

BrCCCCCCc1ccccc1 + [H][H] -> CCCc1ccccc1 + CCCBr
Broken: C-C in BrCCCCCCc1ccccc1 375.6, H-H in [H][H] 435.4
Formed: C-H in CCCc1ccccc1 424.5, C-H in CCCBr 425.9
ΔH = 811.0 - 850.4 = -39.4 kJ/mol

CCC1CCC(CN)C1=O + ClCl -> NCl + CCC1CCC(CCl)C1=O
Broken: N-C in CCC1CCC(CN)C1=O 362.8, Cl-Cl in ClCl 242.0
Formed: N-Cl in NCl 256.4, C-Cl in CCC1CCC(CCl)C1=O 354.9
ΔH = 604.8 - 611.3 = -6.5 kJ/mol

C=C(C=CNC(C)=O)CCO + ClCl -> CC(=O)NC=CCl + C=C(Cl)CCO
Broken: C-C in C=C(C=CNC(C)=O)CCO 478.7, Cl-Cl in ClCl 242.0
Formed: C-Cl in CC(=O)NC=CCl 408.9, C-Cl in C=C(Cl)CCO 393.4
ΔH = 720.7 - 802.3 = -81.6 kJ/mol